Computed bonds broken and formed (isolated molecules, 298.15 K, bond dissociation enthalpies in kJ/mol, from a machine-learned potential, ±2 kJ/mol)

CC(=S)OCCC(=O)O + hydrogen bromide, Br → O=C(O)Br + CCOC(C)=S: ΔH 36.9 kJ/mol
  broken: C-C in CC(=S)OCCC(=O)O 389.6, Br-H in hydrogen bromide, Br 364.7
  formed: C-Br in O=C(O)Br 287.7, C-H in CCOC(C)=S 429.7